Conformers (computed, gas phase, atoms numbered as in the SMILES, hydrogens last, from a machine-learned potential, ±0.1 kcal/mol)

N#CCOC(=S)Cc1ccccc1:

conformer	shape	ΔE (kcal/mol)
1	C2-C3-O4-C5 -179°; C3-O4-C5-S6 -2°; O4-C5-C7-C8 -80°; C5-C7-C8-C9 90°	0.00
2	C2-C3-O4-C5 -79°; C3-O4-C5-S6 1°; O4-C5-C7-C8 75°; C5-C7-C8-C9 83°	0.37
3	C2-C3-O4-C5 -76°; C3-O4-C5-S6 -3°; O4-C5-C7-C8 -77°; C5-C7-C8-C9 -83°	0.48

N#Cc1ccc(CC(=S)OCO)cc1:

conformer	shape	ΔE (kcal/mol)
1	C5-C6-C7-C8 -90°; C6-C7-C8-S9 101°; C7-C8-O10-C11 174°; C8-O10-C11-O12 73°; O10-C11-O12-H21 -77°	0.00
2	C5-C6-C7-C8 -89°; C6-C7-C8-S9 97°; C7-C8-O10-C11 178°; C8-O10-C11-O12 -72°; O10-C11-O12-H21 77°	0.10
3	C5-C6-C7-C8 -90°; C6-C7-C8-S9 -102°; C7-C8-O10-C11 -176°; C8-O10-C11-O12 -180°; O10-C11-O12-H21 -73°	3.02

N#Cc1ccc(CC(=S)OC[N+](=O)[O-])cc1:

conformer	shape	ΔE (kcal/mol)
1	C5-C6-C7-C8 -100°; C6-C7-C8-S9 -102°; C7-C8-O10-C11 -174°; C8-O10-C11-N12 78°; O10-C11-N12-O13 3°	0.00
2	C5-C6-C7-C8 93°; C6-C7-C8-S9 99°; C7-C8-O10-C11 173°; C8-O10-C11-N12 -78°; O10-C11-N12-O13 178°	0.01
3	C5-C6-C7-C8 -97°; C6-C7-C8-S9 -107°; C7-C8-O10-C11 180°; C8-O10-C11-N12 -79°; O10-C11-N12-O13 -5°	0.02
4	C5-C6-C7-C8 -128°; C6-C7-C8-S9 -115°; C7-C8-O10-C11 -177°; C8-O10-C11-N12 78°; O10-C11-N12-O13 -178°	0.24

N#Cc1ccc(COC(=S)CBr)cc1:

conformer	shape	ΔE (kcal/mol)
1	C5-C6-C7-O8 134°; C6-C7-O8-C9 -76°; C7-O8-C9-S10 -6°; O8-C9-C11-Br12 -71°	0.00
2	C5-C6-C7-O8 138°; C6-C7-O8-C9 171°; C7-O8-C9-S10 4°; O8-C9-C11-Br12 66°	0.38
3	C5-C6-C7-O8 -123°; C6-C7-O8-C9 83°; C7-O8-C9-S10 0°; O8-C9-C11-Br12 -69°	0.76
4	C5-C6-C7-O8 152°; C6-C7-O8-C9 -71°; C7-O8-C9-S10 165°; O8-C9-C11-Br12 -71°	6.97

N#Cc1ccc(COC(=S)CC=O)cc1:

conformer	shape	ΔE (kcal/mol)
1	C5-C6-C7-O8 153°; C6-C7-O8-C9 -76°; C7-O8-C9-S10 0°; O8-C9-C11-C12 -72°; C9-C11-C12-O13 2°	0.00
2	C5-C6-C7-O8 51°; C6-C7-O8-C9 -160°; C7-O8-C9-S10 -7°; O8-C9-C11-C12 -70°; C9-C11-C12-O13 3°	0.18
3	C5-C6-C7-O8 54°; C6-C7-O8-C9 -165°; C7-O8-C9-S10 -6°; O8-C9-C11-C12 -71°; C9-C11-C12-O13 4°	0.19
4	C5-C6-C7-O8 -42°; C6-C7-O8-C9 -78°; C7-O8-C9-S10 -4°; O8-C9-C11-C12 -97°; C9-C11-C12-O13 115°	0.44
5	C5-C6-C7-O8 -137°; C6-C7-O8-C9 -178°; C7-O8-C9-S10 0°; O8-C9-C11-C12 -103°; C9-C11-C12-O13 124°	0.97

N#Cc1ccc(COC(=S)CS)cc1:

conformer	shape	ΔE (kcal/mol)
1	C5-C6-C7-O8 -36°; C6-C7-O8-C9 -75°; C7-O8-C9-S10 -5°; O8-C9-C11-S12 -79°; C9-C11-S12-H21 -65°	0.00
2	C5-C6-C7-O8 -128°; C6-C7-O8-C9 -175°; C7-O8-C9-S10 -4°; O8-C9-C11-S12 -83°; C9-C11-S12-H21 -66°	0.65
3	C5-C6-C7-O8 -29°; C6-C7-O8-C9 -75°; C7-O8-C9-S10 -3°; O8-C9-C11-S12 -63°; C9-C11-S12-H21 73°	0.89
4	C5-C6-C7-O8 -99°; C6-C7-O8-C9 -175°; C7-O8-C9-S10 -2°; O8-C9-C11-S12 -68°; C9-C11-S12-H21 68°	1.22